Calculated reaction enthalpies from bond strengths (isolated molecules, 298.15 K, bond dissociation enthalpies in kcal/mol, ±0.5 kcal/mol):

COc1ccc(C[SiH3])cc1 + hydrogen fluoride (F) -> FC[SiH3] + anisole (COc1ccccc1): ΔH 20.6 kcal/mol
  broken: C-C in COc1ccc(C[SiH3])cc1 101.8, F-H in hydrogen fluoride (F) 136.3
  formed: C-F in FC[SiH3] 103.8, C-H in anisole (COc1ccccc1) 113.7